Computed bond dissociation enthalpy by substituent (isolated molecules, 298.15 K, ±0.6 kcal/mol)

substituent: molecule; product; bond dissociation enthalpy (kcal/mol)
carboxymethyl: O=C(O)CPCOc1ccccc1; O=C(O)CP[CH]Oc1ccccc1 + [H]; 92.2
aminomethyl: NCPCOc1ccccc1; NCP[CH]Oc1ccccc1 + [H]; 93.1
2-oxopropyl: CC(=O)CPCOc1ccccc1; CC(=O)CP[CH]Oc1ccccc1 + [H]; 91.2
H: PCOc1ccccc1; P[CH]Oc1ccccc1 + [H]; 92.7
methoxycarbonyl: COC(=O)PCOc1ccccc1; COC(=O)P[CH]Oc1ccccc1 + [H]; 92.5
acetamido: CC(=O)NPCOc1ccccc1; CC(=O)NP[CH]Oc1ccccc1 + [H]; 91.8

methoxy: COc1ccc2cc([N+](=O)[O-])oc2c1; COc1[c]c2oc([N+](=O)[O-])cc2cc1 + [H]; 116.1
vinyl: C=Cc1ccc2cc([N+](=O)[O-])oc2c1; C=Cc1[c]c2oc([N+](=O)[O-])cc2cc1 + [H]; 115.6
ethyl: CCc1ccc2cc([N+](=O)[O-])oc2c1; CCc1[c]c2oc([N+](=O)[O-])cc2cc1 + [H]; 115.7
carbamoyl: NC(=O)c1ccc2cc([N+](=O)[O-])oc2c1; NC(=O)c1[c]c2oc([N+](=O)[O-])cc2cc1 + [H]; 114.0
carboxy: O=C(O)c1ccc2cc([N+](=O)[O-])oc2c1; O=C(O)c1[c]c2oc([N+](=O)[O-])cc2cc1 + [H]; 117.0
chloro: O=[N+]([O-])c1cc2ccc(Cl)cc2o1; O=[N+]([O-])c1cc2ccc(Cl)[c]c2o1 + [H]; 117.6
methylthio: CSc1ccc2cc([N+](=O)[O-])oc2c1; CSc1[c]c2oc([N+](=O)[O-])cc2cc1 + [H]; 115.4
tert-butyl: CC(C)(C)c1ccc2cc([N+](=O)[O-])oc2c1; CC(C)(C)c1[c]c2oc([N+](=O)[O-])cc2cc1 + [H]; 114.5